Heats of reaction, computed (gas phase, 298.15 K, from a machine-learned potential, ±0.03 eV)

reaction: type, reaction enthalpy (eV)
CN(C)CC(O)(C#N)CCl → CN(C)CC(C#N)=CCl + water (O): loss of water, 0.453
CN(C)CC(O)(C#N)CCl + methane (C) → chloromethane (CCl) + CN(C)CC(C)(O)C#N: exchange of groups with methane, 0.072
CN(C)CC(O)(C#N)CCl + water (O) → CN(C)CC(O)(C#N)CO + hydrogen chloride (Cl): exchange of chlorine for hydroxyl, 0.089
CN(C)CC(O)(C#N)CCl → CN(C)C=C(C#N)CCl + water (O): loss of water, 0.115
CN(C)COC(=N)CF + methane (C) → CC(=N)OCN(C)C + fluoromethane (CF): exchange of groups with methane, 0.156
CN(C)COC(=N)CF + methane (C) → CCF + CN(C)COC=N: exchange of groups with methane, 0.248
CN(C)COC(=N)CF + chlorine (ClCl) → CN(C)COC(=N)C(F)Cl + hydrogen chloride (Cl): chlorination of a saturated carbon, -1.138
CN(C)COC(=N)CF + chlorine (ClCl) → CN(C)C(Cl)OC(=N)CF + hydrogen chloride (Cl): chlorination of a saturated carbon, -1.388
C=C(c1cc2c(cc1Cl)CCCC2)S(N)(=O)=O + bromine (BrBr) → NS(=O)(=O)C(Br)(CBr)c1cc2c(cc1Cl)CCCC2: addition of bromine to the C=C bond, -0.683
C=C(c1cc2c(cc1Cl)CCCC2)S(N)(=O)=O + 1,3-butadiene (C=CC=C) → NS(=O)(=O)C1(c2cc3c(cc2Cl)CCCC3)CC=CCC1: Diels-Alder reaction with 1,3-butadiene, -1.501
C=C(c1cc2c(cc1Cl)CCCC2)S(N)(=O)=O + hydrogen ([H][H]) → CC(c1cc2c(cc1Cl)CCCC2)S(N)(=O)=O: hydrogenation of the C=C bond, -1.407
C=C(c1cc2c(cc1Cl)CCCC2)S(N)(=O)=O + hydrogen bromide (Br) → NS(=O)(=O)C(CBr)c1cc2c(cc1Cl)CCCC2: addition of hydrogen bromide to the C=C bond, -0.726
NCOc1nn[nH]n1 + chlorine (ClCl) → NC(Cl)Oc1nn[nH]n1 + hydrogen chloride (Cl): chlorination of a saturated carbon, -1.226
CC1COC(CN)C1 + methane (C) → CC1COC(C)C1 + methylamine (CN): exchange of groups with methane, 0.246
CC1COC(CN)C1 + chlorine (ClCl) → CC1COC(C(N)Cl)C1 + hydrogen chloride (Cl): chlorination of a saturated carbon, -1.497
CC1COC(CN)C1 + chlorine (ClCl) → NCC1CC(CCl)CO1 + hydrogen chloride (Cl): chlorination of a saturated carbon, -1.235
CP(C)C(O)(C#N)C[SiH3] + methane (C) → CP(C)C(C)(O)C#N + C[SiH3]: exchange of groups with methane, -0.022
CP(C)C(O)(C#N)C[SiH3] → CP(C)C(C#N)=C[SiH3] + water (O): loss of water, 0.209
CP(C)C(O)(C#N)C[SiH3] + water (O) → CP(C)C(O)(C[SiH3])C(N)=O: addition of water to the C≡N bond, -1.052
CP(C)C(O)(C#N)C[SiH3] + methane (C) → hydrogen cyanide (C#N) + CP(C)C(C)(O)C[SiH3]: exchange of groups with methane, 0.272
C#CC(CO)NC(=O)c1ccccc1 + hydrogen ([H][H]) → C=CC(CO)NC(=O)c1ccccc1: hydrogenation of the C#C bond to C=C, -1.832
C#CC(CO)NC(=O)c1ccccc1 + water (O) → C#CC(N)CO + benzoic acid (O=C(O)c1ccccc1): hydrolysis of the C(=O)-N bond, 0.139
C#CC(CO)NC(=O)c1ccccc1 → C#CC(=C)NC(=O)c1ccccc1 + water (O): loss of water, 0.270
C#CC(CO)NC(=O)c1ccccc1 + chlorine (ClCl) → C#CC(CO)NC(=O)c1ccccc1Cl + hydrogen chloride (Cl): chlorination of the aromatic ring, -1.157
FC(F)(F)COCOCCCl + water (O) → OCCOCOCC(F)(F)F + hydrogen chloride (Cl): exchange of chlorine for hydroxyl, 0.199
FC(F)(F)COCOCCCl + chlorine (ClCl) → FC(F)(F)COC(Cl)OCCCl + hydrogen chloride (Cl): chlorination of a saturated carbon, -1.359
FC(F)(F)COCOCCCl + methane (C) → chloroethane (CCCl) + COCOCC(F)(F)F: exchange of groups with methane, 0.193
FC(F)(F)COCOCCCl + chlorine (ClCl) → FC(F)(F)C(Cl)OCOCCCl + hydrogen chloride (Cl): chlorination of a saturated carbon, -1.187